**Computed tautomeric equilibria (gas phase, 298.15 K, ±0.6 kcal/mol)**

tautomer A	tautomer B	ΔH (A to B) (kcal/mol)	ΔG (A to B) (kcal/mol)
OB(O)C(CC1CCC1)=C(O)O	O=C(O)C(CC1CCC1)B(O)O	-15.9	-16.1
CCOC(O)=NCCc1ccccc1	CCOC(=O)NCCc1ccccc1	-19.4	-19.5
C=C1NC=CC=C1c1ccccc1	Cc1ncccc1-c1ccccc1	-22.0	-22.4
C#CC=CC(=CO)SC	C#CC=CC(C=O)SC	1.3	1.1